**Geometry (computed, gas phase, Å, at the energy minimum)**

CN(C)[C@@H]1C[C@H]([N+](=O)[O-])[C@@H](CCCc2cnoc2)CN1, C13H22N4O3

Rotational constants (GHz): 0.626, 0.124, 0.111

42
CN(C)[C@@H]1C[C@H]([N+](=O)[O-])[C@@H](CCCc2cnoc2)CN1 C13H22N4O3
H 1.81 1.64 1.27
H -2.92 -3.34 -2.90
H 1.44 -1.02 -0.08
C -0.08 0.64 1.56
C -0.93 -1.09 -4.37
H 3.58 3.48 2.68
N 0.16 -1.38 -1.66
C -1.24 -1.55 -1.99
N 5.00 2.57 3.85
C -1.74 0.17 -0.27
H 1.97 -0.02 1.81
C -2.65 -2.60 -3.65
H 1.09 0.62 4.06
H 0.18 1.04 -0.54
H -0.49 -0.14 2.19
C -1.95 -0.21 -1.72
N -2.43 1.49 -0.02
H -2.26 -0.52 0.40
C 3.80 2.66 3.34
C -0.27 0.27 0.09
H 0.64 -2.24 -1.91
H -2.61 -3.09 -4.62
H -0.65 1.55 1.78
O -1.95 2.48 -0.56
H 0.93 2.28 3.53
C 1.52 1.36 3.39
C 3.75 0.89 4.59
N -1.34 -2.05 -3.35
O -3.42 1.49 0.69
H -0.79 -1.62 -5.31
H -1.52 0.56 -2.36
C 0.37 -1.07 -0.26
H -1.72 -2.31 -1.36
H 3.59 0.00 5.17
H -0.05 -1.84 0.41
H 0.01 -0.63 -4.08
C 1.38 0.89 1.94
C 2.94 1.61 3.77
H -1.67 -0.30 -4.53
H -3.44 -1.84 -3.69
H -3.02 -0.30 -1.94
O 4.97 1.43 4.65

CC(C)(C)[C@@H]([Si](C)(C)c1ncn[nH]1)S(N)(=O)=O, C9H20N4O2SSi

Rotational constants (GHz): 0.587, 0.317, 0.263

37
CC(C)(C)[C@@H]([Si](C)(C)c1ncn[nH]1)S(N)(=O)=O C9H20N4O2SSi
S 1.56 0.14 -1.40
H -0.35 4.67 3.16
C -0.90 -1.21 -1.14
N 1.08 4.13 1.73
Si 0.24 0.17 1.28
N -0.39 2.62 2.55
H -1.08 -0.47 -3.19
N 1.28 0.75 -2.91
O 2.15 -1.16 -1.51
H 1.98 2.76 0.48
C 1.75 -0.76 1.83
C -2.36 -0.90 -0.81
H 1.90 1.54 -3.06
H 0.55 -2.77 -0.72
C -0.04 -0.01 -0.64
C -0.83 -1.39 -2.67
H -2.99 -1.71 -1.17
C -0.49 -2.52 -0.49
H -0.61 -2.49 0.59
H 0.15 -1.74 -2.98
H -1.12 -3.33 -0.87
H 1.85 -0.66 2.91
H -0.53 0.92 -0.94
H -2.10 0.28 2.10
H -1.48 -1.38 2.23
N 1.27 2.92 1.18
H 1.38 0.05 -3.63
O 2.27 1.19 -0.72
C 0.07 3.90 2.55
C -1.22 -0.32 2.31
H 1.66 -1.82 1.60
H -2.69 0.02 -1.31
H -1.55 -2.15 -2.96
H 2.66 -0.40 1.36
H -0.94 -0.11 3.35
H -2.53 -0.79 0.26
C 0.40 2.01 1.66

O=C(Nc1cnccn1)N[C@@H]1C[C@@H]2CC[C@@]23CCCS[C@H]3C1, C16H22N4OS

Rotational constants (GHz): 0.631, 0.123, 0.107

44
O=C(Nc1cnccn1)N[C@@H]1C[C@@H]2CC[C@@]23CCCS[C@H]3C1 C16H22N4OS
C 0.31 1.66 1.96
C -0.63 -4.91 -1.87
N -1.11 -1.79 -3.47
H -1.76 1.22 -0.80
N -1.45 -5.34 -4.05
H -1.01 -6.85 -2.71
H 0.38 -1.18 1.01
H 0.06 3.36 3.23
C -0.75 -0.66 -2.70
C 1.56 3.92 1.82
H 0.68 0.90 -1.19
N -0.65 -3.58 -2.03
C 1.27 0.01 2.99
C 0.57 4.55 0.86
C -1.11 0.87 0.01
H 2.39 1.06 1.31
H -1.80 -3.66 -5.18
C 0.89 2.88 2.69
H -0.46 1.08 4.00
O -0.88 0.44 -3.20
N -0.28 -0.91 -1.47
C -1.06 -3.13 -3.21
C -1.47 -4.03 -4.22
H 1.03 5.31 0.23
C -1.03 -5.78 -2.86
H -1.67 0.14 0.60
C -0.70 2.05 0.89
H 1.95 0.45 3.72
C 1.42 0.63 1.57
H 1.85 -0.89 0.10
H -0.91 -0.04 2.70
H -1.44 -1.51 -4.38
S -0.09 3.32 -0.28
C 0.11 0.18 -0.59
H -0.25 5.02 1.41
H 1.99 4.70 2.46
H -0.24 -1.88 -1.17
C 0.98 -0.40 0.52
C -0.14 0.65 3.05
H 2.38 3.48 1.25
H -0.29 -5.27 -0.91
H 1.59 2.53 3.46
H 1.33 -1.07 3.05
H -1.58 2.47 1.38

O=C(Nc1cnccn1)N[C@@H]1C[C@@H]2CC[C@]23CCCS[C@@H]3C1, C16H22N4OS

Rotational constants (GHz): 0.620, 0.119, 0.113

44
O=C(Nc1cnccn1)N[C@@H]1C[C@@H]2CC[C@]23CCCS[C@@H]3C1 C16H22N4OS
C -0.10 -4.26 0.97
H 1.46 -5.71 1.35
C -0.75 1.67 -1.73
H 0.54 2.49 -3.33
C 1.80 3.16 1.67
H -1.01 -0.43 -2.24
H 3.30 3.17 0.15
H 0.44 4.53 -1.83
C -0.42 2.67 -2.86
H 2.02 4.35 -0.09
H 2.05 2.15 2.03
C 0.63 -1.88 0.44
C -0.31 3.74 -1.73
H -1.82 1.83 -1.52
N 0.80 -3.24 0.79
H -1.28 4.20 -1.52
C -0.52 0.91 0.99
C -0.47 0.21 -1.54
H -3.27 -4.92 0.96
H -2.05 -0.07 -0.15
N -0.40 -6.58 1.45
C -1.72 -6.35 1.34
N -1.41 -4.04 0.86
C -0.00 2.58 -0.75
C -2.21 -5.10 1.05
H -1.18 2.83 -3.62
C 0.39 -5.55 1.26
H 0.51 0.68 1.25
C 2.22 3.32 0.22
S 0.04 3.48 1.91
C -0.63 2.40 0.62
H 1.92 2.42 -1.71
H 2.31 3.87 2.32
H -2.38 -7.19 1.48
H 1.73 1.32 -0.37
N -0.64 -1.46 0.30
C -0.96 -0.10 -0.11
H -1.68 2.69 0.56
C 1.51 2.34 -0.70
H 1.78 -3.47 0.87
H -1.12 0.71 1.88
H -1.36 -2.15 0.44
O 1.63 -1.20 0.29
H 0.60 -0.02 -1.63

O=C(Nc1cnccn1)N[C@@H]1C[C@@H]2CC[C@]23CCCS[C@H]3C1, C16H22N4OS

Rotational constants (GHz): 0.417, 0.157, 0.144

44
O=C(Nc1cnccn1)N[C@@H]1C[C@@H]2CC[C@]23CCCS[C@H]3C1 C16H22N4OS
H 1.42 -4.40 -0.95
C 3.08 -3.16 3.11
H -2.33 3.79 -0.23
H 1.34 -1.03 -0.22
N 2.99 -4.38 2.55
C 2.63 -2.04 2.45
C -0.76 2.08 0.99
H -1.49 -1.30 -1.87
N 0.96 -1.24 -1.13
C -1.14 1.86 -0.48
H -2.47 3.02 -1.83
C -1.82 3.18 -0.97
C -1.20 -0.25 -1.86
O 0.48 -2.96 -2.55
H -3.73 0.73 2.32
H 1.79 1.40 -2.35
C 1.03 1.16 -1.61
H -1.75 2.09 2.91
N 2.10 -2.09 1.22
H -0.32 3.07 1.16
C 0.36 -0.22 -1.97
H -2.23 -0.18 2.12
H 3.51 -3.10 4.10
H -1.65 0.22 -2.73
H 2.39 -5.42 0.89
H 0.61 -0.47 -3.00
H -1.04 -0.13 0.20
C 0.93 -2.54 -1.50
C -0.39 3.64 -1.42
H 0.15 4.12 -0.61
C -2.81 0.66 1.74
C -1.62 0.41 -0.56
C -2.02 1.97 1.86
C 2.46 -4.45 1.35
H -0.67 1.93 -2.50
N 1.47 -3.46 -0.59
H -0.32 4.26 -2.32
H -0.02 1.34 1.31
C 2.01 -3.30 0.66
S -3.31 0.24 0.04
H 1.52 1.10 -0.64
H 2.70 -1.06 2.90
H -2.69 2.79 1.61
C -0.12 2.13 -1.58

C=C(C)c1ccc(SC)cc1, C10H12S

Rotational constants (GHz): 2.867, 0.458, 0.399

23
C=C(C)c1ccc(SC)cc1 C10H12S
H 0.84 -2.65 -2.38
H -2.85 -1.28 -1.30
C 1.32 -0.57 -0.74
H 0.31 3.14 2.90
C -0.79 0.12 0.13
C -2.22 -1.02 -2.16
C -0.78 -1.36 -1.88
C -0.18 -2.34 -2.58
C -0.08 -0.60 -0.83
H 1.91 -1.08 -1.49
H -2.35 0.04 -2.34
H -0.71 -2.87 -3.35
C -0.15 0.82 1.15
H 3.05 0.13 0.30
H -0.75 1.35 1.87
H 0.24 1.67 3.91
H -2.58 -1.57 -3.02
C 1.97 0.12 0.26
S 2.17 1.65 2.47
H 1.42 2.94 4.27
H -1.87 0.13 0.10
C 1.24 0.82 1.23
C 0.89 2.42 3.47